Conformers (computed, isolated molecules, atoms numbered as in the SMILES, hydrogens last, ±0.4 kJ/mol)

CC(=O)NCOC(=S)CN:

| conformer | shape | relative energy (kJ/mol) |
| --- | --- | --- |
| 1 | C1-C2-N4-C5 -175°; C2-N4-C5-O6 89°; N4-C5-O6-C7 74°; C5-O6-C7-S8 -1°; O6-C7-C9-N10 -28° | 0.0 |
| 2 | C1-C2-N4-C5 173°; C2-N4-C5-O6 -85°; N4-C5-O6-C7 -74°; C5-O6-C7-S8 3°; O6-C7-C9-N10 45° | 4.1 |
| 3 | C1-C2-N4-C5 173°; C2-N4-C5-O6 -78°; N4-C5-O6-C7 176°; C5-O6-C7-S8 6°; O6-C7-C9-N10 70° | 7.9 |
| 4 | C1-C2-N4-C5 -176°; C2-N4-C5-O6 86°; N4-C5-O6-C7 177°; C5-O6-C7-S8 0°; O6-C7-C9-N10 42° | 14.3 |

CC(=O)NCOC(=S)CS:

| conformer | shape | relative energy (kJ/mol) |
| --- | --- | --- |
| 1 | C1-C2-N4-C5 -174°; C2-N4-C5-O6 87°; N4-C5-O6-C7 74°; C5-O6-C7-S8 -4°; O6-C7-C9-S10 -86° | 0.0 |
| 2 | C1-C2-N4-C5 -174°; C2-N4-C5-O6 86°; N4-C5-O6-C7 179°; C5-O6-C7-S8 1°; O6-C7-C9-S10 70° | 10.4 |
| 3 | C1-C2-N4-C5 -14°; C2-N4-C5-O6 -74°; N4-C5-O6-C7 172°; C5-O6-C7-S8 5°; O6-C7-C9-S10 68° | 13.0 |
| 4 | C1-C2-N4-C5 14°; C2-N4-C5-O6 78°; N4-C5-O6-C7 179°; C5-O6-C7-S8 4°; O6-C7-C9-S10 86° | 13.5 |
| 5 | C1-C2-N4-C5 14°; C2-N4-C5-O6 76°; N4-C5-O6-C7 178°; C5-O6-C7-S8 2°; O6-C7-C9-S10 70° | 15.0 |

CC(=O)NCOC(=S)Cc1ccc(N)cc1:

| conformer | shape | relative energy (kJ/mol) |
| --- | --- | --- |
| 1 | C1-C2-N4-C5 -164°; C2-N4-C5-O6 73°; N4-C5-O6-C7 68°; C5-O6-C7-S8 12°; O6-C7-C9-C10 81° | 0.0 |
| 2 | C1-C2-N4-C5 174°; C2-N4-C5-O6 -88°; N4-C5-O6-C7 -75°; C5-O6-C7-S8 5°; O6-C7-C9-C10 77° | 5.6 |
| 3 | C1-C2-N4-C5 -177°; C2-N4-C5-O6 85°; N4-C5-O6-C7 175°; C5-O6-C7-S8 1°; O6-C7-C9-C10 72° | 15.9 |
| 4 | C1-C2-N4-C5 -176°; C2-N4-C5-O6 85°; N4-C5-O6-C7 177°; C5-O6-C7-S8 0°; O6-C7-C9-C10 74° | 15.9 |
| 5 | C1-C2-N4-C5 -174°; C2-N4-C5-O6 86°; N4-C5-O6-C7 178°; C5-O6-C7-S8 1°; O6-C7-C9-C10 77° | 15.9 |